# Computed electron affinities of radicals (gas phase, 298.15 K, from a machine-learned potential, ±0.02 eV)

{"radical": "C=CCOC(C=C)B([O])O", "anion": "C=CCOC(C=C)B([O-])O", "electron_affinity_ev": 3.138}